## Conformers (calculated, gas phase, atoms numbered as in the SMILES, hydrogens last, ±0.004 eV)

### N[C@H]1CCC(=O)[C@@H](O)C1

conformer	shape	relative energy (eV)
1	H10-N1-C2-C3 -179°; C5-C7-O8-H18 -3°; hydrogen bond O8-H···O6 2.03 Å	0.000
2	H10-N1-C2-C3 171°; C5-C7-O8-H18 83°; hydrogen bond O8-H···N1 1.94 Å	0.074
3	H10-N1-C2-C3 -172°; C5-C7-O8-H18 -10°; hydrogen bond O8-H···O6 2.04 Å	0.142
4	H10-N1-C2-C3 56°; C5-C7-O8-H18 -12°; hydrogen bond O8-H···O6 2.05 Å	0.196
5	H10-N1-C2-C3 -84°; C5-C7-O8-H18 -67°; hydrogen bond N1-H···O8 2.19 Å	0.212

### N[C@H]1CCC(=O)[C@@H](S)C1

conformer	shape	relative energy (eV)
1	H10-N1-C2-C3 62°; C5-C7-S8-H18 0°	0.000
2	H10-N1-C2-C3 179°; C5-C7-S8-H18 1°	0.003
3	H10-N1-C2-C3 179°; C5-C7-S8-H18 77°	0.013
4	H10-N1-C2-C3 179°; C5-C7-S8-H18 179°	0.047
5	H10-N1-C2-C3 -63°; C5-C7-S8-H18 -179°	0.050

### NC[C@H]1C[C@@H](C(=O)O)CCC1=O

conformer	shape	relative energy (eV)
1	H13-N1-C2-C3 74°; N1-C2-C3-C4 171°; C4-C5-C6-O7 13°; C5-C6-O8-H21 -179°	0.000
2	H13-N1-C2-C3 74°; N1-C2-C3-C4 171°; C4-C5-C6-O7 108°; C5-C6-O8-H21 178°	0.000
3	H13-N1-C2-C3 75°; N1-C2-C3-C4 172°; C4-C5-C6-O7 -134°; C5-C6-O8-H21 178°	0.032
4	H13-N1-C2-C3 -59°; N1-C2-C3-C4 172°; C4-C5-C6-O7 111°; C5-C6-O8-H21 179°	0.038
5	H13-N1-C2-C3 -59°; N1-C2-C3-C4 -61°; C4-C5-C6-O7 14°; C5-C6-O8-H21 -179°	0.053

### NC[C@H]1C[C@H](C(F)(F)F)CCC1=O

conformer	shape	relative energy (eV)
1	H14-N1-C2-C3 -60°; N1-C2-C3-C4 173°; C4-C5-C6-F7 -62°	0.000
2	H14-N1-C2-C3 -79°; N1-C2-C3-C4 -63°; C4-C5-C6-F7 -178°	0.001
3	H14-N1-C2-C3 -63°; N1-C2-C3-C4 62°; C4-C5-C6-F7 -61°	0.028
4	H14-N1-C2-C3 -170°; N1-C2-C3-C4 170°; C4-C5-C6-F7 -58°; hydrogen bond N1-H···O13 2.30 Å	0.029
5	H14-N1-C2-C3 60°; N1-C2-C3-C4 -63°; C4-C5-C6-F7 62°	0.066

### NC[C@H]1C[C@@H](C(N)=O)CCC1=O

conformer	shape	relative energy (eV)
1	H13-N1-C2-C3 74°; N1-C2-C3-C4 170°; C4-C5-C6-N7 -118°; C5-C6-N7-H21 -179°	0.000
2	H13-N1-C2-C3 -76°; N1-C2-C3-C4 -61°; C4-C5-C6-N7 -99°; C5-C6-N7-H21 174°	0.026
3	H13-N1-C2-C3 -59°; N1-C2-C3-C4 -61°; C4-C5-C6-N7 -122°; C5-C6-N7-H21 -2°	0.052
4	H13-N1-C2-C3 -169°; N1-C2-C3-C4 172°; C4-C5-C6-N7 60°; C5-C6-N7-H21 176°	0.064

### NC[C@H]1C[C@H](C=O)CCC1=O

conformer	shape	relative energy (eV)
1	H12-N1-C2-C3 75°; N1-C2-C3-C4 172°; C4-C5-C6-O7 7°	0.000
2	H12-N1-C2-C3 -58°; N1-C2-C3-C4 174°; C4-C5-C6-O7 -130°	0.016
3	H12-N1-C2-C3 163°; N1-C2-C3-C4 63°; C4-C5-C6-O7 -133°	0.052
4	H12-N1-C2-C3 -176°; N1-C2-C3-C4 58°; C4-C5-C6-O7 3°	0.054
5	H12-N1-C2-C3 56°; N1-C2-C3-C4 63°; C4-C5-C6-O7 6°	0.082